# Deprotonation enthalpies, calculated (gas phase, 298.15 K, from a machine-learned potential, ±1.9 kJ/mol)

## C#CCP(C)(C)=O

| ion formed | atom | deprotonation enthalpy (kJ/mol) |
| --- | --- | --- |
| [C-]#CCP(C)(C)=O | C | 1539.3 |

## CC(=O)CP(C)(C)=O

| ion formed | atom | deprotonation enthalpy (kJ/mol) |
| --- | --- | --- |
| CC(=O)[CH-]P(C)(C)=O | C | 1444.1 |
| [CH2-]C(=O)CP(C)(C)=O | C | 1484.7 |